Enthalpies of homolysis, computed (gas phase, 298.15 K, ±2 kJ/mol)

C=CC(CF)OC=Cc1ccc(C)cc1

bond: radicals formed | enthalpy of homolysis (kJ/mol)
C-C: [CH]=C + Cc1ccc(C=CO[CH]CF)cc1 | 402.4
C-C: C=C[CH]OC=Cc1ccc(C)cc1 + [CH2]F | 312.0
C-F: [CH2]C(C=C)OC=Cc1ccc(C)cc1 + [F] | 469.7
C-O: C=C[CH]CF + Cc1ccc(C=C[O])cc1 | 175.2
C-O: C=CC([O])CF + [CH]=Cc1ccc(C)cc1 | 423.5
C-C: [CH]=COC(C=C)CF + Cc1cc[c]cc1 | 495.8
C-C: C=CC(CF)OC=Cc1cc[c]cc1 + [CH3] | 432.3
C-H: [CH]=CC(CF)OC=Cc1ccc(C)cc1 + [H] | 466.1
C-H: C=[C]C(CF)OC=Cc1ccc(C)cc1 + [H] | 457.3
C-H: C=C[C](CF)OC=Cc1ccc(C)cc1 + [H] | 342.7
C-H: C=CC([CH]F)OC=Cc1ccc(C)cc1 + [H] | 419.1
C-H: C=CC(CF)O[C]=Cc1ccc(C)cc1 + [H] | 454.4
C-H: C=CC(CF)OC=[C]c1ccc(C)cc1 + [H] | 438.6
C-H: C=CC(CF)OC=Cc1[c]cc(C)cc1 + [H] | 467.1
C-H: C=CC(CF)OC=Cc1c[c]c(C)cc1 + [H] | 469.8
C-H: [CH2]c1ccc(C=COC(C=C)CF)cc1 + [H] | 367.6

CC(=O)ON1CC(N)CC1=O

C-C: [CH3] + NC1CC(=O)N(O[C]=O)C1 | 404.2
C-O: C[C]=O + NC1CC(=O)N([O])C1 | 295.2
N-O: CC([O])=O + NC1C[N]C(=O)C1 | 250.0
C-N: CC(=O)ON1C[CH]CC1=O + [NH2] | 357.9
C-H: [CH2]C(=O)ON1CC(N)CC1=O + [H] | 418.3
C-H: CC(=O)ON1[CH]C(N)CC1=O + [H] | 398.5
C-H: CC(=O)ON1C[C](N)CC1=O + [H] | 385.1
N-H: CC(=O)ON1CC([NH])CC1=O + [H] | 423.8
C-H: CC(=O)ON1CC(N)[CH]C1=O + [H] | 407.2

CC(=O)Nc1ccc2ccc(NC(C)=O)nc2c1

C-C: [CH3] + CC(=O)Nc1ccc2ccc(N[C]=O)cc2n1 | 367.9
C-N: C[C]=O + CC(=O)Nc1ccc2ccc([NH])cc2n1 | 345.0
C-N: CC([NH])=O + CC(=O)Nc1ccc2cc[c]cc2n1 | 459.8
C-N: CC(=O)Nc1ccc2cc[c]nc2c1 + CC([NH])=O | 460.2
C-N: CC(=O)Nc1ccc2ccc([NH])nc2c1 + C[C]=O | 364.8
C-C: CC(=O)Nc1ccc2ccc(N[C]=O)nc2c1 + [CH3] | 369.9
C-H: [CH2]C(=O)Nc1ccc2ccc(NC(C)=O)nc2c1 + [H] | 409.8
N-H: CC(=O)[N]c1ccc2ccc(NC(C)=O)nc2c1 + [H] | 401.7
C-H: CC(=O)Nc1[c]cc2ccc(NC(C)=O)nc2c1 + [H] | 474.0
C-H: CC(=O)Nc1c[c]c2ccc(NC(C)=O)nc2c1 + [H] | 472.7
C-H: CC(=O)Nc1ccc2[c]cc(NC(C)=O)nc2c1 + [H] | 472.0
C-H: CC(=O)Nc1ccc2c[c]c(NC(C)=O)nc2c1 + [H] | 477.5
N-H: CC(=O)[N]c1ccc2ccc(NC(C)=O)cc2n1 + [H] | 436.3
C-H: [CH2]C(=O)Nc1ccc2ccc(NC(C)=O)cc2n1 + [H] | 409.8
C-H: CC(=O)Nc1[c]c2nc(NC(C)=O)ccc2cc1 + [H] | 482.5

C#CCC=CC(=O)CC(C)C

C-C: [C]#C + [CH2]C=CC(=O)CC(C)C | 449.5
C-C: C#C[CH2] + [CH]=CC(=O)CC(C)C | 376.1
C-C: [CH]=CCC#C + CC(C)C[C]=O | 407.1
C-C: C#CCC=C[C]=O + [CH2]C(C)C | 351.5
C-C: C#CCC=CC([CH2])=O + C[CH]C | 343.4
C-C: C#CCC=CC(=O)C[CH]C + [CH3] | 369.6
C-H: [C]#CCC=CC(=O)CC(C)C + [H] | 558.4
C-H: C#C[CH]C=CC(=O)CC(C)C + [H] | 322.3
C-H: C#CC[C]=CC(=O)CC(C)C + [H] | 457.3
C-H: C#CCC=[C]C(=O)CC(C)C + [H] | 462.0
C-H: C#CCC=CC(=O)[CH]C(C)C + [H] | 389.3
C-H: C#CCC=CC(=O)C[C](C)C + [H] | 404.3
C-H: C#CCC=CC(=O)CC([CH2])C + [H] | 425.6

C[Si](C)(C)C=Cc1nn[nH]n1

C-Si: [CH3] + C[Si](C)C=Cc1nn[nH]n1 | 380.1
C-Si: C[Si](C)C + [CH]=Cc1nn[nH]n1 | 436.4
C-C: [CH]=C[Si](C)(C)C + [c]1nn[nH]n1 | 521.7
C-H: [CH2][Si](C)(C)C=Cc1nn[nH]n1 + [H] | 424.5
C-H: C[Si](C)(C)[C]=Cc1nn[nH]n1 + [H] | 431.2
C-H: C[Si](C)(C)C=[C]c1nn[nH]n1 + [H] | 453.4
N-H: C[Si](C)(C)C=CC1=N[N]N=N1 + [H] | 428.8

COC1=CCCC1

C-O: [CH3] + [O]C1=CCCC1 | 246.7
C-O: C[O] + [C]1=CCCC1 | 441.6
C-H: [CH2]OC1=CCCC1 + [H] | 412.1
C-H: COC1=[C]CCC1 + [H] | 481.8
C-H: COC1=C[CH]CC1 + [H] | 358.4
C-H: COC1=CC[CH]C1 + [H] | 405.4
C-H: COC1=CCC[CH]1 + [H] | 363.7